## Conformers, computed (isolated molecules, atoms numbered as in the SMILES, hydrogens last, ±0.1 kcal/mol)

### C=CCC[C@@H](CC)N=O

conformer  shape                                                                                       relative energy (kcal/mol)
1          C1-C2-C3-C4 117°; C2-C3-C4-C5 -179°; C3-C4-C5-C6 176°; C4-C5-C6-C7 -177°; C4-C5-N8-O9 122°  0.00
2          C1-C2-C3-C4 116°; C2-C3-C4-C5 -67°; C3-C4-C5-C6 177°; C4-C5-C6-C7 -69°; C4-C5-N8-O9 127°    0.48
3          C1-C2-C3-C4 118°; C2-C3-C4-C5 179°; C3-C4-C5-C6 179°; C4-C5-C6-C7 -67°; C4-C5-N8-O9 129°    0.61
4          C1-C2-C3-C4 -119°; C2-C3-C4-C5 -176°; C3-C4-C5-C6 179°; C4-C5-C6-C7 -67°; C4-C5-N8-O9 125°  0.66
5          C1-C2-C3-C4 119°; C2-C3-C4-C5 176°; C3-C4-C5-C6 70°; C4-C5-C6-C7 -178°; C4-C5-N8-O9 114°    0.75

### CN(CCO)C(=O)Cc1ccc([N+](=O)[O-])cc1

conformer  shape                                                                                                                       relative energy (kcal/mol)
1          C1-N2-C3-C4 -94°; N2-C3-C4-O5 -59°; C3-C4-O5-H25 -16°; C1-N2-C6-O7 177°; N2-C6-C8-C9 -70°; hydrogen bond O5-H···O7 1.98 Å   0.00
2          C1-N2-C3-C4 -84°; N2-C3-C4-O5 -62°; C3-C4-O5-H25 69°; C1-N2-C6-O7 3°; N2-C6-C8-C9 85°                                       0.69
3          C1-N2-C3-C4 75°; N2-C3-C4-O5 51°; C3-C4-O5-H25 35°; C1-N2-C6-O7 -165°; N2-C6-C8-C9 179°; hydrogen bond O5-H···O7 2.13 Å     0.75
4          C1-N2-C3-C4 -80°; N2-C3-C4-O5 -70°; C3-C4-O5-H25 170°; C1-N2-C6-O7 -1°; N2-C6-C8-C9 76°                                     1.04
5          C1-N2-C3-C4 -91°; N2-C3-C4-O5 -59°; C3-C4-O5-H25 -16°; C1-N2-C6-O7 175°; N2-C6-C8-C9 -175°; hydrogen bond O5-H···O7 1.98 Å  1.07

### C[S@@](=O)[C@@H]1CC[C@@H]1S

conformer  shape                                 relative energy (kcal/mol)
1          C1-S2-C4-C5 -170°; C6-C7-S8-H18 -49°  0.00
2          C1-S2-C4-C5 -172°; C6-C7-S8-H18 160°  1.19
3          C1-S2-C4-C5 27°; C6-C7-S8-H18 -161°   2.67
4          C1-S2-C4-C5 53°; C6-C7-S8-H18 -127°   3.43